Calculated forces (±0.009 eV/Å), one bond to hydrogen stretched or pressed. Atoms in the order of the SMILES, hydrogens last

molecule	bond	relaxed length (Å)	length (Å)	force on H, away from its neighbour (eV/Å)	energy above the relaxed shape (eV)
C#CC[C@H](NN(C)C)C(=O)O	C7–H18	1.097	1.427	-4.156	0.937
Clc1ccc(C2=C[C@H]2C2CC2)cc1	C13–H24	1.079	1.403	-4.832	1.054